Calculated positions (Å) and forces (eV/Å, ±0.009), distorted molecules. Atoms in the order of the SMILES, hydrogens last

CP(C)[C@@H]1CCC=C[C@H]1c1ccccc1:

Energy above the relaxed shape: 1.57 eV

{"atoms": ["C", "P", "C", "C", "C", "C", "C", "C", "C", "C", "C", "C", "C", "C", "C", "H", "H", "H", "H", "H", "H", "H", "H", "H", "H", "H", "H", "H", "H", "H", "H", "H", "H", "H"],
 "positions": [[-2.39, 0.58, 2.47], [-1.96, 0.23, 0.7], [-1.63, -1.64, 0.88], [-0.14, 0.83, 0.74], [-0.09, 2.22, 1.23], [1.41, 2.73, 1.35], [2.18, 2.34, 0.13], [1.72, 1.66, -0.88], [0.3, 0.88, -0.75], [0.42, -0.52, -1.37], [-0.49, -0.92, -2.4], [-0.4, -2.2, -2.91], [0.52, -3.08, -2.35], [1.43, -2.68, -1.4], [1.44, -1.4, -0.95], [-3.21, -0.07, 2.78], [-1.55, 0.18, 3.1], [-2.63, 1.62, 2.68], [-2.63, -2.08, 1.15], [-0.86, -1.87, 1.67], [-1.35, -2.07, -0.02], [0.48, 0.18, 1.23], [-0.56, 2.28, 2.31], [-0.59, 2.91, 0.71], [1.4, 3.74, 1.59], [1.83, 2.16, 2.12], [3.09, 2.88, -0.01], [2.16, 1.44, -1.83], [-0.43, 1.43, -1.34], [-1.2, -0.24, -2.76], [-1.11, -2.54, -3.66], [0.55, -4.15, -2.83], [2.17, -3.45, -1.11], [2.13, -1.07, -0.18]],
 "forces": [[0.81, -1.31, 0.5], [1.17, -0.72, 0.54], [-1.28, 1.06, 2.68], [-2.89, 1.41, -3.51], [2.41, -0.69, 5.22], [-2.13, -3.46, -1.46], [0.52, 2.23, 0.11], [-3.51, -2.43, -0.13], [2.15, -0.28, -0.08], [-0.2, 0.5, -0.61], [1.94, -0.22, 1.47], [-0.49, -0.1, 0.3], [-0.37, -2.73, -2.22], [1.03, -1.88, -0.2], [-0.91, 1.44, 0.71], [-0.38, 0.23, -0.25], [-0.46, 0.78, -0.35], [0.07, -0.12, -0.01], [0.96, 0.24, 0.01], [-0.92, 0.29, -0.75], [0.69, -0.71, -1.87], [1.48, -1.67, 1.62], [0.96, -0.03, -1.78], [-2.03, 2.06, -2.37], [0.4, 2.2, 0.3], [0.68, -0.34, 1.55], [0.7, 0.01, 0.02], [0.81, 0.23, -0.24], [-0.24, 0.23, -0.01], [-0.89, 0.86, -0.34], [0.2, 0.05, -0.01], [0.07, 2.11, 1.28], [-0.35, 0.79, 0.11], [-0.02, -0.05, -0.22]]}

O=C(/C=C\c1ccncc1)CC(F)(F)F:

Energy above the relaxed shape: 7.25 eV

{"atoms": ["O", "C", "C", "C", "C", "C", "C", "N", "C", "C", "C", "C", "F", "F", "F", "H", "H", "H", "H", "H", "H", "H", "H"],
 "positions": [[2.51, -1.13, 1.54], [1.79, -0.4, 0.72], [1.63, -0.86, -0.64], [0.44, -1.08, -1.41], [-0.94, -0.68, -0.98], [-1.08, -1.25, 0.46], [-2.51, -0.92, 0.99], [-3.42, -0.27, 0.21], [-3.04, 0.12, -1.05], [-1.71, -0.08, -1.67], [1.14, 0.91, 1.1], [2.07, 1.92, 0.81], [2.36, 2.02, -0.66], [1.66, 3.25, 1.08], [3.34, 1.86, 1.45], [2.64, -1.1, -1.33], [0.55, -1.45, -2.48], [-0.59, -1.7, 1.19], [-2.83, -1.2, 2.07], [-3.82, 0.27, -1.54], [-1.66, 0.13, -2.55], [1.12, 0.96, 2.39], [0.17, 1.18, 0.57]],
 "forces": [[-3.1, 3.55, -3.13], [2.37, -3.58, 3.1], [-0.34, -1.74, -5.7], [2.66, 1.24, 0.15], [12.36, -9.44, 10.77], [-9.65, 5.17, -3.45], [3.5, -0.41, -0.48], [1.28, -0.02, -1.16], [6.49, -3.08, 5.49], [-12.57, 3.77, 4.52], [-1.78, -1.29, 4.31], [5.28, 6.79, -2.62], [-0.59, -0.81, 3.51], [0.07, -2.79, -0.2], [-2.94, -0.6, -1.54], [-2.58, 0.44, 2.5], [0.1, 0.52, 1.56], [3.33, -2.11, 1.97], [0.57, 0.46, -2.14], [-6.33, 2.3, -4.77], [1.2, 2.54, -9.85], [-0.46, -0.21, -3.78], [1.15, -0.7, 0.93]]}

CC#CCC(=O)O/N=C\C(C)=O:

Energy above the relaxed shape: 0.77 eV

{"atoms": ["C", "C", "C", "C", "C", "O", "O", "N", "C", "C", "C", "O", "H", "H", "H", "H", "H", "H", "H", "H", "H"],
 "positions": [[2.74, -0.62, 1.62], [1.9, 0.48, 1.15], [1.2, 1.38, 0.75], [0.36, 2.47, 0.27], [-1.09, 2.08, 0.04], [-2.03, 2.77, 0.29], [-1.14, 0.99, -0.47], [-2.46, 0.5, -0.93], [-2.53, -0.71, -1.32], [-1.49, -1.8, -1.4], [-0.27, -1.79, -0.54], [-1.74, -2.7, -2.18], [2.96, -0.51, 2.68], [2.23, -1.57, 1.47], [3.68, -0.65, 1.08], [0.35, 3.3, 0.96], [0.74, 2.84, -0.69], [-3.51, -1.0, -1.68], [-0.5, -1.48, 0.47], [0.45, -1.06, -0.93], [0.17, -2.78, -0.56]],
 "forces": [[0.01, 0.03, 0.0], [0.02, -0.04, 0.01], [-0.02, 0.06, -0.02], [0.33, 0.44, 0.22], [0.09, 6.12, 2.84], [-0.83, 1.48, 0.62], [-0.35, -9.74, -4.47], [-0.41, 1.18, 0.33], [1.19, 0.35, 0.44], [0.03, -0.26, -0.02], [-0.03, 0.08, -0.04], [-0.01, 0.1, 0.04], [0.0, 0.0, 0.01], [0.0, -0.02, 0.0], [0.0, 0.0, 0.0], [0.04, 0.01, 0.01], [0.0, 0.0, 0.01], [-0.04, 0.15, -0.02], [-0.01, 0.0, 0.03], [0.01, 0.03, 0.0], [-0.01, 0.04, 0.0]]}

c1csc([C@H]2CC[C@H](C3CC3)CC2)c1:

Energy above the relaxed shape: 0.35 eV

{"atoms": ["C", "C", "S", "C", "C", "C", "C", "C", "C", "C", "C", "C", "C", "C", "H", "H", "H", "H", "H", "H", "H", "H", "H", "H", "H", "H", "H", "H", "H", "H", "H", "H"],
 "positions": [[1.86, 0.95, -4.6], [0.74, 1.73, -4.66], [-0.16, 1.64, -3.21], [0.96, 0.55, -2.49], [0.76, 0.02, -1.1], [0.77, 1.13, -0.05], [0.62, 0.56, 1.36], [-0.65, -0.29, 1.5], [-0.76, -0.87, 2.89], [-1.33, -0.04, 4.0], [-2.11, -1.2, 3.44], [-0.67, -1.38, 0.44], [-0.52, -0.81, -0.97], [1.98, 0.28, -3.35], [2.57, 0.87, -5.4], [0.4, 2.35, -5.47], [1.61, -0.65, -0.9], [-0.06, 1.81, -0.25], [1.69, 1.71, -0.13], [1.49, -0.07, 1.59], [0.61, 1.36, 2.1], [-1.41, 0.29, 1.36], [0.04, -1.54, 3.16], [-0.91, -0.14, 4.99], [-1.67, 0.95, 3.75], [-2.97, -0.98, 2.83], [-2.22, -2.08, 4.06], [-1.6, -1.95, 0.52], [0.15, -2.08, 0.63], [-0.52, -1.61, -1.71], [-1.38, -0.17, -1.2], [2.8, -0.39, -3.1]],
 "forces": [[-0.03, 0.01, 0.01], [0.03, -0.02, 0.01], [0.0, 0.0, -0.01], [0.0, -0.01, 0.01], [-0.01, 0.01, -0.03], [0.0, 0.0, 0.01], [0.13, -0.11, 0.03], [4.52, -3.4, 0.83], [0.11, -0.09, 0.05], [0.01, 0.0, -0.01], [0.01, -0.02, 0.01], [0.1, -0.1, 0.02], [0.01, 0.01, 0.02], [0.0, 0.01, 0.0], [0.0, 0.0, -0.01], [-0.01, 0.01, -0.01], [0.0, 0.0, 0.01], [0.0, 0.01, -0.01], [-0.01, 0.0, 0.0], [-0.01, 0.04, -0.01], [-0.01, 0.01, 0.0], [-4.77, 3.61, -0.89], [-0.02, 0.0, 0.01], [-0.01, 0.01, -0.01], [-0.01, 0.01, 0.0], [-0.01, 0.0, -0.01], [-0.01, 0.01, -0.01], [0.0, 0.01, 0.0], [-0.02, -0.01, -0.02], [-0.01, 0.0, 0.0], [0.0, 0.0, -0.02], [0.0, 0.0, 0.0]]}

COC(=O)COC(=S)CO:

Energy above the relaxed shape: 0.30 eV

{"atoms": ["C", "O", "C", "O", "C", "O", "C", "S", "C", "O", "H", "H", "H", "H", "H", "H", "H", "H"],
 "positions": [[2.92, 0.93, 1.75], [1.98, -0.17, 1.52], [0.81, 0.19, 1.01], [0.43, 1.31, 0.78], [-0.04, -1.06, 0.77], [-1.25, -0.72, 0.17], [-1.2, -0.53, -1.15], [0.06, -0.64, -2.12], [-2.59, 0.01, -1.58], [-2.69, 0.09, -2.97], [2.44, 1.63, 2.44], [3.78, 0.49, 2.12], [3.11, 1.43, 0.76], [0.5, -1.8, 0.29], [-0.35, -1.39, 1.81], [-3.32, -0.72, -1.21], [-2.71, 0.97, -1.09], [-1.83, 0.01, -3.36]],
 "forces": [[-2.1, 1.07, -1.51], [0.63, 0.2, 0.14], [-0.48, -0.06, -0.53], [0.3, -0.07, 0.15], [-0.66, 1.11, 3.45], [-0.24, -0.18, -0.82], [-1.89, 1.19, 0.5], [0.84, -0.29, -0.59], [1.31, -1.06, -0.16], [-1.53, 0.29, 0.12], [0.41, -0.2, -0.3], [1.31, -0.68, 0.66], [-0.13, -0.37, 1.05], [0.83, -1.28, -0.96], [0.52, 0.09, -1.11], [-0.08, 0.31, 0.01], [-0.11, 0.02, 0.05], [1.04, -0.08, -0.17]]}

CN(C)/C=[N+](\C)[O-]:

Energy above the relaxed shape: 0.23 eV

{"atoms": ["C", "N", "C", "C", "N", "C", "O", "H", "H", "H", "H", "H", "H", "H", "H", "H", "H"],
 "positions": [[0.74, -1.55, 1.2], [0.06, -0.44, 0.53], [-1.39, -0.55, 0.59], [0.52, -0.27, -0.83], [0.51, 0.86, -1.39], [0.15, 2.11, -0.66], [0.91, 1.07, -2.61], [0.47, -2.53, 0.73], [1.79, -1.41, 1.18], [0.38, -1.57, 2.19], [-1.78, -1.48, 0.14], [-1.88, 0.29, 0.14], [-1.69, -0.56, 1.66], [0.85, -1.13, -1.36], [0.93, 2.84, -0.95], [-0.79, 2.42, -1.03], [0.15, 1.92, 0.4]],
 "forces": [[-1.28, -0.25, -1.7], [0.41, 0.42, -1.19], [0.06, -0.98, 1.56], [-0.65, -2.03, 2.86], [0.7, 2.76, -1.3], [1.23, -0.37, -0.46], [-0.38, -0.24, 0.39], [0.25, 0.35, 0.18], [0.86, 0.14, -0.01], [-0.25, -0.07, 1.31], [0.08, 0.09, -0.1], [-0.18, 0.64, -0.48], [0.15, 0.0, -0.64], [0.29, -0.34, -0.64], [-0.45, -0.39, 0.13], [-0.76, 0.33, -0.21], [-0.09, -0.06, 0.31]]}